Bonds broken and formed (calculated, gas phase, 298.15 K, bond dissociation enthalpies in kJ/mol, machine-learned potential, ±2 kJ/mol)

CCCCS(C)(=O)=O + C -> CC + CCCS(C)(=O)=O
Broken: C-C in CCCCS(C)(=O)=O 376, C-H in C 438
Formed: C-C in CC 377, C-H in CCCS(C)(=O)=O 426
ΔH = 814 - 803 = 11 kJ/mol

C=Cc1ccc(CO)o1 + ClCl -> C=Cc1cc(Cl)c(CO)o1 + Cl
Broken: C-H in C=Cc1ccc(CO)o1 502, Cl-Cl in ClCl 242
Formed: C-Cl in C=Cc1cc(Cl)c(CO)o1 424, H-Cl in Cl 431
ΔH = 744 - 855 = -111 kJ/mol